Electron affinities of radicals, computed (gas phase, 298.15 K, machine-learned potential, ±0.5 kcal/mol):

radical: anion | electron affinity (kcal/mol)
[NH]Cc1cc([N+](=O)[O-])[nH]n1: [NH-]Cc1cc([N+](=O)[O-])[nH]n1 | 32.0
COC[CH]C(=O)N(C)C: COC[CH-]C(=O)N(C)C | 41.8
CC(=O)CC(Cl)CC[O]: CC(=O)CC(Cl)CC[O-] | 56.9
[CH2]C(=O)CC(Cl)CCO: [CH2-]C(=O)CC(Cl)CCO | 61.5
[C]#CCC(CC=NO)c1nnn[nH]1: [C-]#CCC(CC=NO)c1nnn[nH]1 | 91.2
NCC1=N[N]C([N+](=O)[O-])=C1: NCc1cc([N+](=O)[O-])[n-]n1 | 92.9
C#CCC(CC=NO)C1=NN=N[N]1: C#CCC(CC=NO)c1nnn[n-]1 | 96.9